Enthalpies of isomers (computed, gas phase, 298.15 K):

C13H15NO (±0.2 kcal/mol):

isomer: enthalpy above the lowest of these (kcal/mol)
Cc1ccc(/C=C(\C(N)=O)C2CC2)cc1: 2.1
Cc1ccc(/C=C(/C(N)=O)C2CC2)cc1: 0.0

C14H9F3N2O (±0.9 kcal/mol):

O=Cc1cncc(/N=C/c2ccccc2C(F)(F)F)c1: 3.0
FC(F)(F)c1ccc2cccc(Cc3ncno3)c2c1: 0.0

C6H9F3O2S2 (±0.6 kcal/mol):

FC(F)(F)OCO[C@@H]1CCSCS1: 9.6
OC[C@@H]1CSCS[C@@H]1OC(F)(F)F: 5.0
CC(=O)CCSSCOC(F)(F)F: 0.0